Computed heats of reaction (isolated molecules, 298.15 K, from a machine-learned potential, ±3 kJ/mol)

reaction	ΔH (kJ/mol)
CN(C)c1nccc(S)n1 + O[N+](=O)[O-] -> CN(C)c1ncc([N+](=O)[O-])c(S)n1 + O	-119
CN(C)c1nccc(S)n1 + ClCl -> CN(CCl)c1nccc(S)n1 + Cl	-134
CN(C)c1nccc(S)n1 + O[N+](=O)[O-] -> CN(C)c1nc(S)cc([N+](=O)[O-])n1 + O	-119
CN(C)c1nccc(S)n1 + ClCl -> CN(C)c1nc(S)cc(Cl)n1 + Cl	-132
CN(C)c1nccc(S)n1 + ClCl -> CN(C)c1ncc(Cl)c(S)n1 + Cl	-114
CN(C)c1ncccn1 + O[N+](=O)[O-] -> CN(C)c1ncc([N+](=O)[O-])cn1 + O	-124
CN(C)c1ncccn1 + ClCl -> CN(CCl)c1ncccn1 + Cl	-135
CN(C)c1ncccn1 + O[N+](=O)[O-] -> CN(C)c1nccc([N+](=O)[O-])n1 + O	-121
CN(C)c1ncccn1 + ClCl -> CN(C)c1ncc(Cl)cn1 + Cl	-115
CN(C)c1ncccn1 + ClCl -> CN(C)c1nccc(Cl)n1 + Cl	-133